## Conformers of CN(C)C(=O)[C@@]12COCN[C@@]1(OC(F)(F)F)C[C@@H](Cl)C2 (calculated, isolated molecules, atoms numbered as in the SMILES, hydrogens last, machine-learned potential, ±0.4 kJ/mol)

conformer,shape,energy above the lowest (kJ/mol)
1,C1-N2-C4-O5 0°; N2-C4-C6-C7 70°; N10-C11-O12-C13 81°; C11-O12-C13-F14 84°; C4 on C6 axial; C20 on C6 equatorial; O12 on C11 axial; C17 on C11 equatorial; hydrogen bond N10-H···O5 2.08 Å,0.00
2,C1-N2-C4-O5 1°; N2-C4-C6-C7 73°; N10-C11-O12-C13 81°; C11-O12-C13-F14 -158°; C4 on C6 axial; C20 on C6 equatorial; O12 on C11 axial; C17 on C11 equatorial; hydrogen bond N10-H···O5 2.07 Å,0.18
3,C1-N2-C4-O5 174°; N2-C4-C6-C7 73°; N10-C11-O12-C13 51°; C11-O12-C13-F14 -88°; C4 on C6 axial; C20 on C6 equatorial; O12 on C11 axial; C17 on C11 equatorial; hydrogen bond N10-H···O5 2.12 Å,2.02
4,C1-N2-C4-O5 -173°; N2-C4-C6-C7 68°; N10-C11-O12-C13 51°; C11-O12-C13-F14 -88°; C4 on C6 axial; C20 on C6 equatorial; O12 on C11 axial; C17 on C11 equatorial; hydrogen bond N10-H···O5 2.13 Å,2.05
5,C1-N2-C4-O5 -163°; N2-C4-C6-C7 58°; N10-C11-O12-C13 75°; C11-O12-C13-F14 87°; C4 on C6 axial; C20 on C6 equatorial; O12 on C11 axial; C17 on C11 equatorial,21.72